# Proton affinities, computed (gas phase, 298.15 K, ±0.019 eV)

## COC=CBr

ion formed,atom,proton affinity (eV)
C[OH+]C=CBr,O,7.950

## COC=CC(=O)O

ion formed,atom,proton affinity (eV)
COC=CC(O)=[OH+],O,8.930

## COC=CC(C)(C)C

ion formed,atom,proton affinity (eV)
C[OH+]C=CC(C)(C)C,O,8.192

## COC=CC(C)C

ion formed,atom,proton affinity (eV)
C[OH+]C=CC(C)C,O,8.143

## COC=CC(N)=O

ion formed,atom,proton affinity (eV)
COC=CC(N)=[OH+],O,9.586

## COC=CCC(=O)O

ion formed,atom,proton affinity (eV)
COC=CCC(O)=[OH+],O,8.741

## COC=CCN

ion formed,atom,proton affinity (eV)
COC=CC[NH3+],N,9.825

## COC=CCOC

ion formed,atom,proton affinity (eV)
COC=CC[OH+]C,O,8.925

## COC=CN

ion formed,atom,proton affinity (eV)
COC=C[NH3+],N,9.392
C[OH+]C=CN,O,8.335

## COC=CO[N+](=O)[O-]

ion formed,atom,proton affinity (eV)
C[OH+]C=CO[N+](=O)[O-],O,7.806

## COC=CS

ion formed,atom,proton affinity (eV)
COC=C[SH2+],S,8.405
C[OH+]C=CS,O,8.112

## COC=Cc1ccco1

ion formed,atom,proton affinity (eV)
C[OH+]C=Cc1ccco1,O,8.479